Electron affinities of radicals, computed (isolated molecules, 298.15 K, from a machine-learned potential, ±0.02 eV):

{"radical": "N[C](O)C(=O)NCC(N)=O", "anion": "NC(=O)CNC(=O)[C-](N)O", "electron_affinity_ev": 1.454}
{"radical": "N[C](F)C(=O)NCC(N)=O", "anion": "NC(=O)CNC(=O)[C-](N)F", "electron_affinity_ev": 1.594}
{"radical": "N[C](Oc1ccccc1)C(=O)NCC(N)=O", "anion": "NC(=O)CNC(=O)[C-](N)Oc1ccccc1", "electron_affinity_ev": 1.655}
{"radical": "N[C](S)C(=O)NCC(N)=O", "anion": "NC(=O)CNC(=O)[C-](N)S", "electron_affinity_ev": 1.661}
{"radical": "NC(=O)[CH]NC(=O)C(N)F", "anion": "NC(=O)[CH-]NC(=O)C(N)F", "electron_affinity_ev": 1.700}
{"radical": "NC(=O)[CH]NC(=O)C(N)c1ccccc1", "anion": "NC(=O)[CH-]NC(=O)C(N)c1ccccc1", "electron_affinity_ev": 1.709}
{"radical": "NC(=O)[CH]NC(=O)C(N)S", "anion": "NC(=O)[CH-]NC(=O)C(N)S", "electron_affinity_ev": 1.710}
{"radical": "NC(=O)[CH]NC(=O)C(N)O", "anion": "NC(=O)[CH-]NC(=O)C(N)O", "electron_affinity_ev": 1.747}
{"radical": "N[C](Cl)C(=O)NCC(N)=O", "anion": "NC(=O)CNC(=O)[C-](N)Cl", "electron_affinity_ev": 1.804}
{"radical": "N[C](C(=O)NCC(N)=O)c1ccccc1", "anion": "NC(=O)CNC(=O)[C-](N)c1ccccc1", "electron_affinity_ev": 1.810}
{"radical": "NC(=O)[CH]NC(=O)C(N)Oc1ccccc1", "anion": "NC(=O)[CH-]NC(=O)C(N)Oc1ccccc1", "electron_affinity_ev": 1.812}
{"radical": "NC(=O)[CH]NC(=O)C(N)Cl", "anion": "NC(=O)[CH-]NC(=O)C(N)Cl", "electron_affinity_ev": 1.855}
{"radical": "NC(=O)[CH]NC(=O)C(N)[N+](=O)[O-]", "anion": "NC(=O)[CH-]NC(=O)C(N)[N+](=O)[O-]", "electron_affinity_ev": 2.020}
{"radical": "[NH]C(C(=O)NCC(N)=O)c1ccccc1", "anion": "[NH-]C(C(=O)NCC(N)=O)c1ccccc1", "electron_affinity_ev": 2.102}
{"radical": "[NH]C(O)C(=O)NCC(N)=O", "anion": "[NH-]C(O)C(=O)NCC(N)=O", "electron_affinity_ev": 2.421}
{"radical": "NC(=O)CNC(=O)C(N)[O]", "anion": "NC(=O)CNC(=O)C(N)[O-]", "electron_affinity_ev": 3.101}
{"radical": "NC(=O)CNC(=O)C(N)[S]", "anion": "NC(=O)CNC(=O)C(N)[S-]", "electron_affinity_ev": 3.148}
{"radical": "[NH]C(=O)CNC(=O)C(N)c1ccccc1", "anion": "[NH-]C(=O)CNC(=O)C(N)c1ccccc1", "electron_affinity_ev": 3.363}
{"radical": "[NH]C(=O)CNC(=O)C(N)S", "anion": "[NH-]C(=O)CNC(=O)C(N)S", "electron_affinity_ev": 3.414}
{"radical": "[NH]C(=O)CNC(=O)C(N)Oc1ccccc1", "anion": "[NH-]C(=O)CNC(=O)C(N)Oc1ccccc1", "electron_affinity_ev": 3.475}
{"radical": "[NH]C(=O)CNC(=O)C(N)O", "anion": "[NH-]C(=O)CNC(=O)C(N)O", "electron_affinity_ev": 3.478}
{"radical": "NC(=O)C[N]C(=O)C(N)c1ccccc1", "anion": "NC(=O)C[N-]C(=O)C(N)c1ccccc1", "electron_affinity_ev": 3.482}
{"radical": "[NH]C(=O)CNC(=O)C(N)F", "anion": "[NH-]C(=O)CNC(=O)C(N)F", "electron_affinity_ev": 3.493}
{"radical": "[NH]C(=O)CNC(=O)C(N)Cl", "anion": "[NH-]C(=O)CNC(=O)C(N)Cl", "electron_affinity_ev": 3.520}
{"radical": "NC(=O)C[N]C(=O)C(N)Oc1ccccc1", "anion": "NC(=O)C[N-]C(=O)C(N)Oc1ccccc1", "electron_affinity_ev": 3.655}
{"radical": "NC(=O)C[N]C(=O)C(N)F", "anion": "NC(=O)C[N-]C(=O)C(N)F", "electron_affinity_ev": 3.673}
{"radical": "[NH]C(=O)CNC(=O)C(N)[N+](=O)[O-]", "anion": "[NH-]C(=O)CNC(=O)C(N)[N+](=O)[O-]", "electron_affinity_ev": 3.694}
{"radical": "NC(=O)C[N]C(=O)C(N)O", "anion": "NC(=O)C[N-]C(=O)C(N)O", "electron_affinity_ev": 3.711}
{"radical": "NC(=O)C[N]C(=O)C(N)Cl", "anion": "NC(=O)C[N-]C(=O)C(N)Cl", "electron_affinity_ev": 3.734}
{"radical": "NC(=O)C[N]C(=O)C(N)S", "anion": "NC(=O)C[N-]C(=O)C(N)S", "electron_affinity_ev": 3.745}
{"radical": "NC(Br)C(=O)[N]CBr", "anion": "NC(Br)C(=O)[N-]CBr", "electron_affinity_ev": 3.841}
{"radical": "NC(=O)C[N]C(=O)C(N)[N+](=O)[O-]", "anion": "NC(=O)C[N-]C(=O)C(N)[N+](=O)[O-]", "electron_affinity_ev": 3.937}